**Isomers, calculated (gas phase, 298.15 K)**

C11H15N3O2Si (±0.7 kcal/mol)

isomer,enthalpy above the lowest of these (kcal/mol)
C[Si](C)(C)c1ccoc1C(=O)Nc1cnc[nH]1,0.0
C[Si](C)(C)O[C@@H](c1cccnc1)c1conn1,24.6

C17H26FN3O (±0.9 kcal/mol)

isomer,enthalpy above the lowest of these (kcal/mol)
CC(C)(CN)[C@@H]1CCC[C@@](F)(C(=O)Nc2ccccn2)CC1,0.0
CN(C)c1cc(/C=N\O)ccc1CC[C@@H](F)C1CCNCC1,63.5

C9H20N4O3S (±0.3 kcal/mol)

isomer,enthalpy above the lowest of these (kcal/mol)
CC[C@@]1(C(=O)NN)NCCCC[C@@H]1S(N)(=O)=O,0.0
CC[C@@]1(C(=O)NN)NCCCC[C@H]1S(N)(=O)=O,2.7

C7H12S (±0.18 kcal/mol)

isomer,enthalpy above the lowest of these (kcal/mol)
C=CCS/C=C\CC,0.0
C=CCS/C=C/CC,0.3

C5H8O5S (±0.2 kcal/mol)

isomer,enthalpy above the lowest of these (kcal/mol)
CS(=O)(=O)[C@@H]1C[C@@H](O)C(=O)O1,0.0
CS(=O)(=O)[C@@H]1C[C@H](O)C(=O)O1,0.6

C8H11NO2S (±0.5 kcal/mol)

isomer,enthalpy above the lowest of these (kcal/mol)
NC(=O)[C@@H](CO)Cc1cccs1,0.0
CS(=O)(=O)CCc1ccncc1,16.7
CO/C(CO)=N/Cc1cccs1,35.0
C#C[C@@H](CC(C)=O)C(=O)NCS,39.1
C/N=C(\C[S@@](C)=O)c1ccco1,53.5
O=N[C@@H](CCO)Cc1cccs1,68.8

C9H10N2O2 (±0.2 kcal/mol)

isomer,enthalpy above the lowest of these (kcal/mol)
Nc1ccc(C/C(C=O)=N\O)cc1,0.0
Nc1ccc(C/C(C=O)=N/O)cc1,4.0

C8H11NO2 (±0.2 kcal/mol)

isomer,enthalpy above the lowest of these (kcal/mol)
C=C/C=C/N[C@@H](C=C)C(=O)O,0.0
C=C/C=C\N[C@@H](C=C)C(=O)O,3.1